Computed positions (bohr), a molecule relaxed and distorted. Atoms in the order of the SMILES, hydrogens last

# CC(=O)[C@@H](C#N)C[N+](=O)[O-]

0.0082 hartree higher:
atom,x (bohr),y (bohr),z (bohr)
C1,-2.074,-3.233,-1.466
C2,-0.576,-0.988,-1.973
O3,0.855,-0.639,-3.804
C4,-0.829,1.285,-0.170
C5,-2.220,0.769,2.167
N6,-3.306,0.349,3.980
C7,1.759,2.553,0.316
N8,3.479,0.820,1.669
O9,5.428,1.815,2.492
O10,2.785,-1.377,1.939
H11,-4.106,-2.755,-1.309
H12,-1.529,-4.076,0.389
H13,-1.783,-4.574,-2.956
H14,-1.940,2.746,-1.164
H15,1.544,4.316,1.511
H16,2.665,3.035,-1.417

Relaxed:
atom,x (bohr),y (bohr),z (bohr)
C1,-2.087,-3.245,-1.449
C2,-0.572,-0.922,-1.982
O3,0.804,-0.671,-3.780
C4,-0.848,1.360,-0.176
C5,-2.220,0.809,2.159
N6,-3.338,0.403,3.990
C7,1.707,2.566,0.313
N8,3.450,0.802,1.682
O9,5.419,1.713,2.438
O10,2.801,-1.400,1.909
H11,-4.087,-2.770,-1.295
H12,-1.507,-4.026,0.364
H13,-1.792,-4.612,-2.947
H14,-1.959,2.752,-1.223
H15,1.590,4.257,1.467
H16,2.634,2.985,-1.470